Computed geometry (gas phase, Å, at the energy minimum):

CC(=O)c1cccc(CCC(C)(C)C)c1, C14H20O:

Rotational constants (GHz): 1.193, 0.256, 0.226

35
CC(=O)c1cccc(CCC(C)(C)C)c1
C 1.470 0.219 -0.373
C -2.482 2.036 0.939
H -4.812 -2.185 3.399
H 2.485 -2.212 -1.100
C -4.476 -1.238 2.992
H 3.829 0.846 -2.840
C -1.012 0.476 -0.193
C 2.894 1.003 -2.300
C 3.931 -0.009 -0.280
H 4.014 0.969 0.198
H 3.847 -0.762 0.505
C -1.643 -0.567 0.476
H -3.917 1.190 2.284
C -2.688 -0.326 1.370
H 1.586 1.193 0.115
H -5.297 -0.751 2.466
O -2.932 -2.624 1.841
H -1.339 -1.593 0.310
H -0.011 -0.760 -1.605
C -3.107 0.984 1.599
C 2.651 -1.442 -1.855
C 0.137 0.208 -1.124
H 0.145 0.964 -1.911
H 2.083 0.969 -3.028
H -2.807 3.052 1.114
H 4.854 -0.196 -0.831
C -3.327 -1.494 2.048
H -0.963 2.604 -0.463
C 2.724 -0.058 -1.214
H -4.166 -0.578 3.802
H 1.847 -1.507 -2.589
H 2.921 2.003 -1.865
H 3.585 -1.671 -2.370
C -1.444 1.782 0.052
H 1.419 -0.522 0.431

NCC1(S(=O)(=O)Nc2ccc3ncncc3c2)CCCCC1, C15H20N4O2S:

Rotational constants (GHz): 0.491, 0.160, 0.153

42
NCC1(S(=O)(=O)Nc2ccc3ncncc3c2)CCCCC1
C 1.055 1.031 -1.455
H -3.302 0.033 -2.281
H -2.181 -1.011 -1.753
H -0.913 -1.304 3.377
N -0.181 1.697 -1.291
C -0.726 -0.674 0.687
H -3.521 -0.588 0.133
C 4.549 0.775 -0.210
C -2.811 -0.505 2.762
C -2.920 0.222 -0.286
C 3.438 -0.356 -2.001
H -3.106 -0.250 3.780
C 3.361 0.585 -0.955
H 0.155 -0.342 1.241
H -3.713 -0.856 2.258
H -0.904 1.360 -1.925
S -0.909 2.004 0.154
C 5.611 -0.763 -1.492
H -0.389 -0.907 -0.324
H -2.127 -2.324 0.773
H -2.179 -2.514 3.239
H 0.247 -0.086 -3.116
H 6.530 -1.297 -1.689
H 2.350 -1.302 -3.598
H -1.448 1.150 2.679
O 0.118 2.296 1.104
H 2.132 2.019 0.105
C -2.271 0.753 2.082
H -0.524 -2.696 1.374
C 2.289 -0.587 -2.791
C -1.742 0.473 0.663
H -3.536 1.119 -0.295
O -1.936 2.955 -0.127
N 5.659 0.122 -0.460
C 1.131 0.090 -2.517
H -3.038 1.527 2.034
C -1.770 -1.617 2.773
N 4.588 -1.037 -2.264
C 2.167 1.292 -0.691
H 4.563 1.487 0.609
N -2.502 -0.055 -1.668
C -1.294 -1.924 1.359

COC(=O)[C@@H](O)[C@@H](O)COc1ccccc1, C11H14O5:

Rotational constants (GHz): 0.860, 0.302, 0.271

30
COC(=O)[C@@H](O)[C@@H](O)COc1ccccc1
H 1.224 1.620 -3.074
H 1.431 -2.733 -3.901
O -0.012 0.837 0.565
H -3.296 0.920 3.595
H 1.281 2.916 -0.614
H 0.822 -1.314 2.013
C -0.742 -1.292 3.479
O 2.093 2.398 -0.652
O -1.007 -0.474 -2.304
H -0.256 -2.190 -4.129
H 1.958 0.320 0.913
C -0.074 -0.818 2.349
C 1.711 1.106 -1.056
H 2.604 0.610 -1.439
C 0.694 1.227 -2.208
C 1.212 0.282 0.116
H -0.344 -2.151 4.001
C 0.117 -0.129 -2.555
C -1.896 -0.677 3.936
O -0.322 2.144 -1.901
H -2.117 1.772 1.589
O 1.039 -0.910 -3.133
H -0.925 1.699 -1.294
C 0.585 -2.234 -3.443
C -1.745 0.913 2.128
H 1.066 -0.762 -0.184
H -2.404 -1.051 4.812
C -2.396 0.430 3.250
C -0.582 0.288 1.677
H 0.278 -2.748 -2.535

Cc1cc(F)ccc1C(=O)c1ccccc1N, C14H12FNO:

Rotational constants (GHz): 0.971, 0.274, 0.236

29
Cc1cc(F)ccc1C(=O)c1ccccc1N
C -0.575 2.186 2.389
C -2.519 -1.485 1.185
C -0.292 1.619 1.153
H 3.906 -0.440 0.125
H -0.907 -0.494 -3.123
H -2.939 -1.974 2.061
C -1.468 1.523 3.207
C 3.108 -0.410 -0.601
C 0.735 -0.219 -1.116
C 2.359 -0.518 -2.893
H -3.321 -1.275 0.480
C -2.083 0.342 2.834
H -2.767 -0.136 3.521
H 1.573 -0.165 0.856
N 0.036 -0.344 -3.444
C -0.905 0.435 0.742
C -0.654 -0.078 -0.641
C 1.017 -0.376 -2.495
H -0.118 3.108 2.715
H 0.407 2.110 0.490
C 3.380 -0.534 -1.967
H 2.578 -0.622 -3.948
O -1.619 -0.355 -1.349
F -1.750 2.040 4.413
C 1.798 -0.252 -0.197
H -1.837 -2.177 0.694
C -1.822 -0.214 1.584
H 4.400 -0.653 -2.306
H 0.279 -0.644 -4.368